Calculated isomers of C16H23N3OS3 (gas phase, 298.15 K, ±1.4 kJ/mol):

isomer,ΔH relative to the lowest isomer listed (kJ/mol)
O=C([C@H]1C[C@H]2SCCCC[C@@H]2N1)[C@@]1(Nc2cncs2)CCSC1,11
O=C([C@H]1C[C@H]2SCCCC[C@H]2N1)[C@]1(Nc2cncs2)CCSC1,8
O=C([C@H]1C[C@@H]2SCCCC[C@H]2N1)[C@]1(Nc2cncs2)CCSC1,5
O=C([C@H]1C[C@H]2SCCCC[C@H]2N1)[C@@]1(Nc2cncs2)CCSC1,0